Bonds broken and formed (computed, isolated molecules, 298.15 K, bond dissociation enthalpies in kJ/mol, machine-learned potential, ±2 kJ/mol)

CC(=O)NC1C2CC21 + CCl → CNC(C)=O + ClC1C2CC12; broken N-C in CC(=O)NC1C2CC21 404.2, C-Cl in CCl 349.7; formed N-C in CNC(C)=O 394.4, C-Cl in ClC1C2CC12 361.5; ΔH 753.9 - 755.9 = -2.0 kJ/mol

CC(=O)OC=O + C → COC(C)=O + C=O; broken O-C in CC(=O)OC=O 383.5, C-H in C 438.0; formed O-C in COC(C)=O 364.8, C-H in C=O 368.5; ΔH 821.5 - 733.3 = 88.2 kJ/mol